**Isomers (calculated, isolated molecules, 298.15 K)**

**C8H14O2 (±1.9 kJ/mol)**

isomer,enthalpy above the lowest of these (kJ/mol)
C/C(=C\C(C)C)CC(=O)O,0
CC(=O)[C@@H]1CCC[C@H](O)C1,4
CC(C)[C@@H]1C[C@H](C=O)CO1,72
CC(C)(C)CO/C=C/C=O,101

**C7H12O3S2 (±0.9 kJ/mol)**

isomer,enthalpy above the lowest of these (kJ/mol)
C=C[C@@H](OC(=O)C[S@](C)=O)SC,0
C=C[C@@H](OC(=O)C[S@@](C)=O)SC,5